Computed geometry (gas phase, Å, at the energy minimum)

**C=CO[C@@H](/C=C\c1ccc(F)cc1)[Si](C)(C)C, C14H19FOSi**

36
C14H19FOSi
H 0.87 1.83 -2.36
C -0.18 -2.93 -1.33
C -0.84 -0.95 1.83
C 1.28 2.79 -2.08
C -1.02 -0.78 -1.96
H -0.88 0.28 -2.12
H 2.64 0.37 -0.22
C 1.54 3.14 -0.82
C 0.66 1.15 0.15
Si 0.11 0.66 1.91
C -1.40 -3.52 -1.65
H -1.31 1.82 3.57
H 2.18 -1.64 -1.29
C -2.42 -2.70 -2.13
H -0.23 1.29 -0.47
H -3.05 -0.75 -2.69
H -0.45 2.98 2.54
H 2.22 1.40 2.95
C -0.98 2.03 2.55
C 1.34 -1.00 -1.07
C -2.24 -1.34 -2.30
H -0.20 -1.77 1.49
H 1.37 0.26 4.00
C 0.02 -1.56 -1.45
C 1.64 0.48 2.96
H -1.22 -1.21 2.82
H 1.52 3.49 -2.86
H -1.88 2.14 1.93
H -1.69 -0.89 1.15
C 1.60 0.15 -0.44
F -3.60 -3.25 -2.45
H 1.98 4.09 -0.57
H 2.27 -0.33 2.60
H 0.62 -3.56 -0.96
O 1.30 2.42 0.31
H -1.57 -4.58 -1.55

Rotational constants (GHz): 0.627, 0.250, 0.219

**C=CO[C@@H](/C=C/c1ccc(N)cc1)C(F)(F)F, C12H12F3NO**

29
C12H12F3NO
F 0.84 -2.37 -4.35
C -0.04 0.92 0.60
C 0.45 -1.37 -3.56
F -0.71 -0.91 -4.05
F 1.35 -0.39 -3.67
H -0.48 -3.27 -0.07
H 1.40 -0.56 -0.06
H -0.80 3.98 4.14
C 0.26 -1.83 -2.12
C -1.20 1.66 0.38
H -1.28 -0.39 -1.52
H -1.81 1.46 -0.49
C 0.41 -0.16 -0.27
H 2.54 -3.62 -0.60
C 0.73 1.24 1.73
H -2.48 3.24 1.04
C 0.52 -3.66 0.01
H 0.97 2.48 3.46
C 1.54 -3.24 -0.73
H -0.45 -2.66 -2.17
C 0.35 2.25 2.60
H 1.64 0.69 1.92
C -0.81 2.98 2.37
O 1.52 -2.31 -1.72
H -2.15 4.26 3.20
C -1.58 2.67 1.24
C -0.28 -0.72 -1.27
N -1.17 4.04 3.20
H 0.71 -4.43 0.75

Rotational constants (GHz): 0.921, 0.204, 0.181

**C=CO[C@@H](/C=C/c1ccc(N)cc1)OC, C12H15NO2**

30
C12H15NO2
C 2.14 0.53 1.23
H 3.84 -2.09 2.08
H 2.26 1.04 2.19
H -5.87 -1.08 -1.51
C 3.13 0.77 -0.89
C 3.72 -1.02 1.97
H 4.06 0.86 -2.75
H -4.18 -2.32 -0.31
C -0.11 -0.35 0.57
C 4.04 1.23 -1.74
H -3.82 1.85 -1.19
H 0.24 -1.34 0.84
C -2.28 -1.43 0.10
C 0.74 0.67 0.72
H 4.53 -0.62 1.37
H 0.45 1.69 0.49
C -3.59 -1.41 -0.34
H 2.40 0.02 -1.16
C -3.39 0.93 -0.83
O 2.46 -0.81 1.35
H 3.74 -0.55 2.96
C -4.17 -0.24 -0.81
H -1.50 1.82 -0.42
H -1.85 -2.35 0.46
O 3.06 1.23 0.40
C -1.49 -0.27 0.09
N -5.51 -0.20 -1.20
C -2.08 0.91 -0.39
H 4.76 1.98 -1.44
H -5.73 0.54 -1.85

Rotational constants (GHz): 1.415, 0.230, 0.211

**C=CO[C@@H](/C=C\c1ccc(N)cc1)OC, C12H15NO2**

30
C12H15NO2
H -3.06 -2.76 0.30
C -0.62 -1.67 0.31
H 3.54 0.55 -1.01
O -1.00 -3.01 0.25
C 2.59 1.07 -1.04
C 1.26 2.91 -1.85
H -0.90 -2.20 2.71
C 2.48 2.22 -1.80
H -0.54 0.92 0.22
H 1.14 -2.51 1.30
H -2.86 0.14 3.12
H -2.33 -2.75 -1.32
C -2.28 -3.20 -0.33
C -2.25 -0.71 3.38
C -1.51 -1.34 2.47
C 0.18 2.41 -1.12
C 1.51 0.54 -0.33
N 1.12 4.04 -2.65
H 1.97 4.54 -2.83
H 2.73 -0.87 0.75
H -2.24 -1.06 4.40
C 1.70 -0.70 0.43
H -0.76 2.95 -1.13
C 0.81 -1.64 0.74
H 0.38 4.66 -2.37
O -1.50 -0.93 1.17
H -2.43 -4.27 -0.41
H -0.76 -1.18 -0.66
H 3.33 2.59 -2.35
C 0.30 1.25 -0.37

Rotational constants (GHz): 1.099, 0.286, 0.272

**C=CO[C@@H](/C=C/c1ccc(N)cc1)c1ccco1, C15H15NO2**

33
C15H15NO2
C -3.15 -3.06 0.79
O 0.45 2.82 -0.79
C 4.39 1.20 -0.05
H 1.65 3.80 1.52
H 4.56 0.48 2.06
H -3.51 -5.33 -1.53
C 2.21 1.53 0.20
H -2.25 -3.48 -2.44
H -1.03 0.27 1.45
H -2.47 -1.48 2.06
H 0.38 2.06 1.13
C 0.75 4.09 -0.39
H -3.76 -3.51 1.56
H 3.10 2.00 -1.72
N -3.87 -4.76 -0.78
H 0.45 4.79 -1.16
O 2.69 1.06 1.38
C 1.32 4.48 0.75
C 0.73 1.78 0.14
C -1.61 -1.31 0.10
C 3.20 1.64 -0.72
H -4.12 -5.33 0.02
C -0.01 0.57 -0.34
C -2.42 -1.92 1.07
H 1.47 5.54 0.90
H 0.21 0.25 -1.35
C -3.09 -3.65 -0.47
H 5.39 1.15 -0.46
C -1.57 -1.91 -1.17
H -0.96 -1.47 -1.95
C 4.02 0.86 1.20
C -0.86 -0.10 0.45
C -2.30 -3.05 -1.45

Rotational constants (GHz): 0.884, 0.168, 0.156

**C=CO[C@@H](/C=C/c1ccc(OC)cc1)CCl, C13H15ClO2**

31
C13H15ClO2
H -1.49 0.98 1.19
C -1.66 -0.83 2.28
H -1.92 -4.56 4.48
C 2.43 3.33 -1.40
C 0.56 2.18 -2.30
H 1.27 1.53 -2.82
C -0.04 -1.95 0.34
C 0.15 0.17 -0.88
H 2.80 1.24 -1.27
H -0.21 -3.79 1.44
H 4.13 2.39 -0.70
C 3.15 2.25 -1.12
C -0.38 -0.61 0.24
C -0.57 2.54 -3.24
C 0.01 1.48 -1.09
H 2.80 4.33 -1.21
H -1.81 -4.79 2.72
C -1.45 -4.21 3.57
Cl 0.04 3.23 -4.77
C -0.49 -2.75 1.40
H -2.29 -0.41 3.05
H 0.59 -2.40 -0.41
H -1.21 3.29 -2.78
O -1.80 -2.85 3.45
H -1.14 1.66 -3.49
H -0.53 2.12 -0.39
C -1.20 -0.06 1.23
H 0.72 -0.40 -1.61
C -1.30 -2.18 2.37
O 1.19 3.40 -1.95
H -0.36 -4.33 3.65

Rotational constants (GHz): 1.161, 0.153, 0.145